**Enthalpies of isomers (computed, isolated molecules, 298.15 K)**

**C3H7FOS (±1.2 kJ/mol)**

isomer  relative enthalpy (kJ/mol)
COCSCF  43.9
CSCOCF  9.0
OCCSCF  0.0

**C7H10O2S (±1.9 kJ/mol)**

isomer                          relative enthalpy (kJ/mol)
CC(=O)[C@@H]1C=C([S@@](C)=O)C1  251.0
O=C(O)CC1=CCC[C@@H]1S           0.0
COC(=O)[C@@H]1C=C(SC)C1         147.2
CSC1=C[C@@H](CC(=O)O)C1         98.6

**C5H6BNO4 (±0.9 kJ/mol)**

isomer                       relative enthalpy (kJ/mol)
N#CC(=O)/C=C\[C@@H](O)B(O)O  0.6
N#CC(=O)/C=C/[C@@H](O)B(O)O  0.0

**C8H10Si (±1.7 kJ/mol)**

isomer                  relative enthalpy (kJ/mol)
C#C/C=C/C=C/C=C/[SiH3]  243.5
C=Cc1ccc([SiH3])cc1     0.0

**C4H4FN3OS (±0.8 kJ/mol)**

isomer           relative enthalpy (kJ/mol)
O/N=C/Cc1nsnc1F  1.3
O/N=C\Cc1nsnc1F  0.0

**C8H10O3S (±0.9 kJ/mol)**

isomer                        relative enthalpy (kJ/mol)
C#CC/C(O)=C\C(=O)C[S@@](C)=O  34.4
C#CC/C(O)=C/C(=O)C[S@@](C)=O  0.0

**C11H12O4 (±3 kJ/mol)**

isomer                     relative enthalpy (kJ/mol)
C=CCCC(=O)OC(=O)Cc1ccco1   158.1
Cc1ccc(CC(=O)OC(=O)CO)cc1  42.0
COc1ccc(CC(=O)OC(C)=O)cc1  67.5
O=C(O)COC(=O)CCc1ccccc1    0.0

**C4H5F3O2 (±0.8 kJ/mol)**

isomer            relative enthalpy (kJ/mol)
CO/C=C/OC(F)(F)F  0.0
CO/C=C\OC(F)(F)F  1.5